**Computed effects of one substituent (gas phase, 298.15 K, ±2 kJ/mol)**

Bond dissociation enthalpy:

substituent     molecule                             product                                       bond dissociation enthalpy (kJ/mol)
4-nitrophenyl   CN(C)[SiH2]OCc1ccc([N+](=O)[O-])cc1  CN(C)[SiH2][O] + [CH2]c1ccc([N+](=O)[O-])cc1  338.2
4-chlorophenyl  CN(C)[SiH2]OCc1ccc(Cl)cc1            CN(C)[SiH2][O] + [CH2]c1ccc(Cl)cc1            340.4
H               CO[SiH2]N(C)C                        [CH3] + CN(C)[SiH2][O]                        377.4
cyclopropyl     CN(C)[SiH2]OCC1CC1                   CN(C)[SiH2][O] + [CH2]C1CC1                   377.7
allyl           C=CCCO[SiH2]N(C)C                    [CH2]CC=C + CN(C)[SiH2][O]                    391.8
fluoromethyl    CN(C)[SiH2]OCCF                      CN(C)[SiH2][O] + [CH2]CF                      392.3
methoxymethyl   COCCO[SiH2]N(C)C                     [CH2]COC + CN(C)[SiH2][O]                     393.1
cyanomethyl     CN(C)[SiH2]OCCC#N                    CN(C)[SiH2][O] + [CH2]CC#N                    398.1
benzyl          CN(C)[SiH2]OCCc1ccccc1               CN(C)[SiH2][O] + [CH2]Cc1ccccc1               398.5

substituent      molecule                  product                            bond dissociation enthalpy (kJ/mol)
methylsulfonyl   CN(CS(C)(=O)=O)C(=O)CCl   CN(CS(C)(=O)=O)C(=O)[CH]Cl + [H]   389.8
carbamoyl        CN(CC(N)=O)C(=O)CCl       CN(CC(N)=O)C(=O)[CH]Cl + [H]       390.0
trifluoromethyl  CN(CC(F)(F)F)C(=O)CCl     CN(CC(F)(F)F)C(=O)[CH]Cl + [H]     391.2
cyano            CN(CC#N)C(=O)CCl          CN(CC#N)C(=O)[CH]Cl + [H]          391.4
bromo            CN(CBr)C(=O)CCl           CN(CBr)C(=O)[CH]Cl + [H]           391.7
methylthio       CSCN(C)C(=O)CCl           CSCN(C)C(=O)[CH]Cl + [H]           392.1
isopropyl        CC(C)CN(C)C(=O)CCl        CC(C)CN(C)C(=O)[CH]Cl + [H]        392.9
H                CN(C)C(=O)CCl             CN(C)C(=O)[CH]Cl + [H]             393.3
cyclopropyl      CN(CC1CC1)C(=O)CCl        CN(CC1CC1)C(=O)[CH]Cl + [H]        393.4
4-aminophenyl    CN(Cc1ccc(N)cc1)C(=O)CCl  CN(Cc1ccc(N)cc1)C(=O)[CH]Cl + [H]  393.9
vinyl            C=CCN(C)C(=O)CCl          C=CCN(C)C(=O)[CH]Cl + [H]          394.9
acetyl           CC(=O)CN(C)C(=O)CCl       CC(=O)CN(C)C(=O)[CH]Cl + [H]       396.2

Proton affinity:

substituent      molecule               product                    proton affinity (kJ/mol)
trifluoromethyl  FC(F)(F)N1CCC(Cl)CC1   FC(F)(F)[NH+]1CCC(Cl)CC1   854.5
chloro           ClC1CCN(Cl)CC1         ClC1CC[NH+](Cl)CC1         881.2
bromo            ClC1CCN(Br)CC1         ClC1CC[NH+](Br)CC1         893.9
acetoxy          CC(=O)ON1CCC(Cl)CC1    CC(=O)O[NH+]1CCC(Cl)CC1    932.8
H                ClC1CCNCC1             ClC1CC[NH2+]CC1            935.1
hydroxymethyl    OCN1CCC(Cl)CC1         OC[NH+]1CCC(Cl)CC1         941.0
phenyl           ClC1CCN(c2ccccc2)CC1   ClC1CC[NH+](c2ccccc2)CC1   950.8
cyclopropyl      ClC1CCN(C2CC2)CC1      ClC1CC[NH+](C2CC2)CC1      952.9
methyl           CN1CCC(Cl)CC1          C[NH+]1CCC(Cl)CC1          953.2
ethyl            CCN1CCC(Cl)CC1         CC[NH+]1CCC(Cl)CC1         963.0
benzyl           ClC1CCN(Cc2ccccc2)CC1  ClC1CC[NH+](Cc2ccccc2)CC1  969.8
tert-butyl       CC(C)(C)N1CCC(Cl)CC1   CC(C)(C)[NH+]1CCC(Cl)CC1   981.6